**Calculated bond lengths and angles of C/N=C(/COc1ccccc1)C1CC1 (gas phase, atoms numbered as in the SMILES, hydrogens last)**

bond,length (Å)
C1-N2,1.456
N2=C3,1.277
C3-C4,1.513
C4-O5,1.421
O5-C6,1.366
C6:C7,1.392
C7:C8,1.395
C8:C9,1.387
C9:C10,1.394
C10:C11,1.386
C3-C12,1.484
C12-C13,1.519
C13-C14,1.493
C11:C6,1.396
C14-C12,1.510

angle,value (degrees)
C1-N2-C3,118.7
N2-C3-C4,115.4
N2-C3-C12,125.0
C4-C3-C12,119.5
C3-C4-O5,114.2
C4-O5-C6,117.6
O5-C6-C7,124.5
O5-C6-C11,115.2
C7-C6-C11,120.3
C6-C7-C8,118.9
C7-C8-C9,121.2
C8-C9-C10,119.2
C9-C10-C11,120.4
C10-C11-C6,119.9